Calculated conformers of C=C(C)COC(=O)/C=C\C(=O)O (isolated molecules, atoms numbered as in the SMILES, hydrogens last, ±0.4 kJ/mol):

conformer: shape, ΔE (kJ/mol)
1: C1-C2-C4-O5 -121°; C2-C4-O5-C6 -177°; C4-O5-C6-O7 1°; O5-C6-C8-C9 180°; C8-C9-C10-O11 180°; hydrogen bond O12-H···O7 1.64 Å, 0.0
2: C1-C2-C4-O5 118°; C2-C4-O5-C6 -87°; C4-O5-C6-O7 -2°; O5-C6-C8-C9 179°; C8-C9-C10-O11 -178°; hydrogen bond O12-H···O7 1.64 Å, 0.7
3: C1-C2-C4-O5 -120°; C2-C4-O5-C6 -99°; C4-O5-C6-O7 0°; O5-C6-C8-C9 180°; C8-C9-C10-O11 -179°; hydrogen bond O12-H···O7 1.64 Å, 1.1
4: C1-C2-C4-O5 0°; C2-C4-O5-C6 -180°; C4-O5-C6-O7 0°; O5-C6-C8-C9 -180°; C8-C9-C10-O11 180°; hydrogen bond O12-H···O7 1.64 Å, 1.5